Computed positions (Å), a relaxed molecule. Atoms in no particular order

atom x y z
H1 -1.117 -0.556 -3.118
O2 -1.121 -1.573 1.954
H3 -1.765 0.208 -0.224
C4 -0.255 -0.773 1.710
H5 0.041 2.151 0.343
H6 1.768 2.152 -0.089
H7 1.545 -1.359 0.628
C8 0.239 -0.458 -0.817
H9 -1.067 1.295 -1.448
C10 -1.437 -0.837 -2.117
H11 1.011 -0.072 -1.486
H12 -0.066 0.755 3.245
C13 -0.393 -1.735 -1.420
C14 1.223 0.685 1.392
C15 1.051 2.021 0.716
H16 0.240 -2.368 -2.039
H17 2.227 0.610 1.811
N18 0.174 0.356 2.353
Cl19 1.340 3.335 1.895
C20 -1.106 0.267 -1.091
H21 -2.463 -1.195 -2.157
C22 0.782 -0.580 0.589
H23 -0.852 -2.332 -0.633

Bonds of each atom but hydrogen, with their lengths:
O2: C4 1.204
C4: O2 1.204, N18 1.368, C22 1.539
C8: H11 1.092, C13 1.547, C20 1.552, C22 1.512
C10: H1 1.088, C13 1.543, C20 1.543, H21 1.087
C13: C8 1.547, C10 1.543, H16 1.088, H23 1.089
C14: C15 1.507, H17 1.091, N18 1.460, C22 1.562
C15: H5 1.084, H6 1.086, C14 1.507, Cl19 1.789
N18: C4 1.368, H12 1.006, C14 1.460
Cl19: C15 1.789
C20: H3 1.091, C8 1.552, H9 1.089, C10 1.543
C22: C4 1.539, H7 1.091, C8 1.512, C14 1.562

Double bond: O2=C4

SMILES: O=C1N[C@H](CCl)[C@@H]1C1CCC1

Atoms in the order of the SMILES: O2, C4, N18, C14, C15, Cl19, C22, C8, C20, C10, C13